Calculated geometry (gas phase, Å, at the energy minimum)

29
C9H13N3O3S
H -0.053 3.499 -2.833
C -0.202 0.627 -0.971
C -1.740 2.925 -1.599
H -0.530 -2.072 0.070
H 1.083 -0.862 3.314
C 0.500 1.821 -1.596
C -2.301 1.660 -0.982
H -0.477 -0.110 -1.737
H -0.877 -0.929 1.408
N 1.960 -2.657 3.777
C -0.102 -1.473 0.870
C 1.240 -1.878 2.983
C 1.689 -4.310 2.230
C 0.719 -2.343 1.768
H 1.903 -5.331 1.950
O -1.316 0.985 -0.197
H 0.882 2.452 -0.791
N 0.949 -3.587 1.380
H -0.810 1.985 -3.297
H -2.660 0.980 -1.764
H 1.343 1.476 -2.192
O 1.910 -0.866 -0.718
H -2.511 3.403 -2.205
H -1.467 3.617 -0.800
C -0.511 2.593 -2.439
O 1.366 0.666 1.159
S 0.942 -0.226 0.121
H -3.121 1.868 -0.299
N 2.193 -3.913 3.391

Structure: O=S(=O)(Cc1cnncn1)[C@@H]1CCCCO1